## Bonds broken and formed, calculated (gas phase, 298.15 K, bond dissociation enthalpies in kcal/mol, from a machine-learned potential, ±0.6 kcal/mol)

CC(C)c1cccc(NC(=O)CC(F)(F)F)c1 + water, O → 2-propanol, CC(C)O + O=C(CC(F)(F)F)Nc1ccccc1
Broken: C-C in CC(C)c1cccc(NC(=O)CC(F)(F)F)c1 101.3, O-H in water, O 118.6
Formed: C-O in 2-propanol, CC(C)O 95.4, C-H in O=C(CC(F)(F)F)Nc1ccccc1 112.7
ΔH = 219.9 - 208.1 = 11.8 kcal/mol

CC(C)c1cccc(NC(=O)CCl)c1 + hydrogen, [H][H] → O=CCCl + CC(C)c1cccc(N)c1
Broken: C-N in CC(C)c1cccc(NC(=O)CCl)c1 85.7, H-H in hydrogen, [H][H] 104.1
Formed: C-H in O=CCCl 89.3, N-H in CC(C)c1cccc(N)c1 90.6
ΔH = 189.8 - 179.9 = 9.9 kcal/mol